Calculated deprotonation enthalpies of CCc1ccc(CN)cc1 (isolated molecules, 298.15 K, ±0.5 kcal/mol)

ion formed,atom,deprotonation enthalpy (kcal/mol)
CCc1ccc(C[NH-])cc1,N,391.7